Conformers of CC1CCN(CO)CC1, computed (isolated molecules, atoms numbered as in the SMILES, hydrogens last, machine-learned potential, ±0.1 kcal/mol):

conformer: shape | energy above the lowest (kcal/mol)
1: C4-N5-C6-O7 -67°; N5-C6-O7-H20 75°; C1 on C2 equatorial; C6 on N5 equatorial | 0.00
2: C4-N5-C6-O7 69°; N5-C6-O7-H20 52°; C1 on C2 axial; C6 on N5 equatorial | 1.84
3: C4-N5-C6-O7 -61°; N5-C6-O7-H20 -75°; C1 on C2 axial; C6 on N5 equatorial | 1.85
4: C4-N5-C6-O7 -68°; N5-C6-O7-H20 179°; C1 on C2 equatorial; C6 on N5 axial | 2.99
5: C4-N5-C6-O7 167°; N5-C6-O7-H20 150°; C1 on C2 equatorial; C6 on N5 equatorial | 3.07